Conformers of O=C(CCF)B(O)O, calculated (gas phase, atoms numbered as in the SMILES, hydrogens last, from a machine-learned potential, ±0.004 eV):

conformer	shape	energy above the lowest (eV)
1	O1-C2-C3-C4 17°; C2-C3-C4-F5 72°; O1-C2-B6-O7 0°; C2-B6-O7-H13 0°; C2-B6-O8-H14 180°; hydrogen bond O7-H···O1 2.28 Å	0.000
2	O1-C2-C3-C4 125°; C2-C3-C4-F5 -59°; O1-C2-B6-O7 175°; C2-B6-O7-H13 -179°; C2-B6-O8-H14 0°; hydrogen bond O8-H···O1 2.25 Å	0.010
3	O1-C2-C3-C4 -107°; C2-C3-C4-F5 -176°; O1-C2-B6-O7 179°; C2-B6-O7-H13 180°; C2-B6-O8-H14 0°; hydrogen bond O8-H···O1 2.27 Å	0.046
4	O1-C2-C3-C4 63°; C2-C3-C4-F5 66°; O1-C2-B6-O7 -12°; C2-B6-O7-H13 -180°; C2-B6-O8-H14 -180°	0.340